## Calculated geometry (isolated molecules, Å, at the energy minimum)

### Nc1cnc(C(F)(F)F)cn1, C5H4F3N3

15
Nc1cnc(C(F)(F)F)cn1 C5H4F3N3
H -0.644 -1.928 -1.098
H -0.860 2.264 -2.541
F 0.130 -3.215 0.790
C -0.391 -0.972 -0.665
N -0.654 2.414 -1.569
N -0.655 0.114 -1.400
H -0.157 3.257 -1.351
C 0.244 1.371 0.422
F -0.149 -2.063 2.589
C 0.493 -2.091 1.420
C -0.343 1.286 -0.860
N 0.508 0.298 1.135
H 0.493 2.333 0.854
F 1.798 -2.187 1.688
C 0.185 -0.881 0.586

Rotational constants (GHz): 2.927, 0.664, 0.597

### Nc1cnc(C=O)cn1, C5H5N3O

14
Nc1cnc(C=O)cn1 C5H5N3O
C -0.410 0.978 0.741
O -0.436 2.360 2.672
C 0.405 -1.071 -0.756
N 0.777 -2.143 -1.512
H 1.611 -2.618 -1.215
H 1.001 0.210 2.161
N 0.972 -0.942 0.443
H -1.636 2.737 1.085
N -0.977 0.850 -0.471
C -0.577 -0.163 -1.210
H -1.027 -0.283 -2.188
C 0.555 0.084 1.184
C -0.863 2.115 1.565
H 0.605 -2.115 -2.500

Rotational constants (GHz): 5.322, 1.061, 0.885

### Nc1cnc(F)cn1, C4H4FN3

12
Nc1cnc(F)cn1 C4H4FN3
C 0.333 -0.286 1.113
H 2.132 -0.674 -1.594
N -0.830 0.222 1.509
H 0.996 -0.660 1.882
C -1.300 0.614 -0.786
C 0.689 -0.342 -0.241
C -1.621 0.658 0.559
H -1.981 0.987 -1.538
N -0.132 0.114 -1.186
H 2.634 -0.885 0.000
N 1.872 -0.921 -0.654
F -2.793 1.172 0.936

Rotational constants (GHz): 6.004, 1.563, 1.241

### O=C(O)c1cnc(-c2ccccc2)cn1, C11H8N2O2

23
O=C(O)c1cnc(-c2ccccc2)cn1 C11H8N2O2
O 0.593 -2.100 -4.592
C -0.110 -1.247 -0.778
H -1.122 2.900 3.181
H -0.468 -2.058 -0.159
C 0.677 0.775 -2.321
C -0.183 0.333 1.173
C 0.808 -0.824 -4.262
H -0.172 -1.142 4.229
O 1.189 0.001 -5.046
H -0.885 1.132 4.896
C -0.044 -0.659 2.146
C 0.531 -0.512 -2.823
C -0.688 0.909 3.857
H 0.986 1.580 -2.972
N 0.446 1.055 -1.041
H 0.288 -1.650 1.871
H -0.657 2.386 0.802
C -0.820 1.903 2.892
C 0.066 0.041 -0.252
C -0.564 1.621 1.558
N 0.126 -1.524 -2.053
H 0.297 -2.553 -3.785
C -0.293 -0.370 3.482

Rotational constants (GHz): 2.361, 0.271, 0.246

### O=C(O)c1cnc(Cl)cn1, C5H3ClN2O2

13
O=C(O)c1cnc(Cl)cn1 C5H3ClN2O2
H 0.087 1.732 -1.894
C -1.028 -0.552 1.665
O 2.216 -0.361 -1.983
C 0.435 -0.001 -0.458
C -1.334 0.547 0.856
C 1.269 0.304 -1.666
H 1.562 -1.731 0.137
N -0.016 -1.365 1.433
C 0.725 -1.086 0.358
N -0.593 0.815 -0.209
O 0.864 1.374 -2.353
H -2.171 1.191 1.079
Cl -2.017 -0.868 3.035

Rotational constants (GHz): 4.001, 0.591, 0.515